## Electron affinities of radicals, computed (isolated molecules, 298.15 K, from a machine-learned potential, ±0.02 eV)

radical: anion | electron affinity (eV)
- COCN(C)C(=O)[CH]C(C)C: COCN(C)C(=O)[CH-]C(C)C | 1.749
- [NH]CN(C=O)CCCl: [NH-]CN(C=O)CCCl | 1.919
- [O]CCCc1ccco1: [O-]CCCc1ccco1 | 2.012
- C=C(C)[C]1CCC(c2ccncc2)C1=O: C=C(C)[C-]1CCC(c2ccncc2)C1=O | 2.194
- CC(=O)O[CH]S(=O)(=O)NCC=O: CC(=O)O[CH-]S(=O)(=O)NCC=O | 2.306
- [CH2]C(=O)Nc1nc(SC)cs1: [CH2-]C(=O)Nc1nc(SC)cs1 | 2.376
- C=Cc1ccc([NH])nn1: C=Cc1ccc([NH-])nn1 | 2.448
- C=C(C)C1CC[C](c2ccncc2)C1=O: C=C(C)C1CC[C-](c2ccncc2)C1=O | 2.510
- CC(=O)OCS(=O)(=O)N[CH]C=O: CC(=O)OCS(=O)(=O)N[CH-]C=O | 2.534
- [CH2]C(=O)OCS(=O)(=O)NCC=O: [CH2-]C(=O)OCS(=O)(=O)NCC=O | 2.681
- Cc1ccc([CH]C(=O)C(=O)CC=O)cc1: Cc1ccc([CH-]C(=O)C(=O)CC=O)cc1 | 2.691
- [CH2]S(=O)(=O)c1cccc(C(=O)Nc2cncnc2OCC)c1: [CH2-]S(=O)(=O)c1cccc(C(=O)Nc2cncnc2OCC)c1 | 2.757
- CSc1csc([N]C(C)=O)n1: CSc1csc([N-]C(C)=O)n1 | 2.980
- Cc1ccc(CC(=O)C(=O)[CH]C=O)cc1: Cc1ccc(CC(=O)C(=O)[CH-]C=O)cc1 | 3.383
- CCOc1ncncc1[N]C(=O)c1cccc(S(C)(=O)=O)c1: CCOc1ncncc1[N-]C(=O)c1cccc(S(C)(=O)=O)c1 | 3.466
- CC(=O)OCS(=O)(=O)[N]CC=O: CC(=O)OCS(=O)(=O)[N-]CC=O | 3.652
- COC(=O)C1=CC([N+](=O)[O-])=N[N]1: COC(=O)c1cc([N+](=O)[O-])n[n-]1 | 4.568